**Conformers, calculated (isolated molecules, atoms numbered as in the SMILES, hydrogens last, ±0.1 kcal/mol)**

**O[C@H](OCc1ccccc1)[C@@H](S)c1ncns1**

| conformer | shape | ΔE (kcal/mol) |
| --- | --- | --- |
| 1 | H18-O1-C2-O3 71°; O1-C2-O3-C4 69°; C2-O3-C4-C5 -178°; O3-C4-C5-C6 -87°; O1-C2-C11-S12 57° | 0.00 |
| 2 | H18-O1-C2-O3 71°; O1-C2-O3-C4 69°; C2-O3-C4-C5 -177°; O3-C4-C5-C6 -3°; O1-C2-C11-S12 57° | 0.63 |
| 3 | H18-O1-C2-O3 70°; O1-C2-O3-C4 64°; C2-O3-C4-C5 173°; O3-C4-C5-C6 -35°; O1-C2-C11-S12 -63°; hydrogen bond O1-H···N14 2.00 Å | 0.91 |
| 4 | H18-O1-C2-O3 66°; O1-C2-O3-C4 146°; C2-O3-C4-C5 110°; O3-C4-C5-C6 40°; O1-C2-C11-S12 65° | 2.25 |
| 5 | H18-O1-C2-O3 69°; O1-C2-O3-C4 146°; C2-O3-C4-C5 -68°; O3-C4-C5-C6 147°; O1-C2-C11-S12 -63°; hydrogen bond O1-H···N14 1.99 Å | 3.52 |

**C=C[C@H](O/C=C/CC(C)=O)OC(C)=O**

| conformer | shape | ΔE (kcal/mol) |
| --- | --- | --- |
| 1 | C1-C2-C3-O4 130°; C2-C3-O4-C5 170°; C3-O4-C5-C6 -6°; C5-C6-C7-C8 -117°; C6-C7-C8-C9 179° | 0.00 |
| 2 | C1-C2-C3-O4 -129°; C2-C3-O4-C5 170°; C3-O4-C5-C6 -10°; C5-C6-C7-C8 -110°; C6-C7-C8-C9 -70° | 0.76 |
| 3 | C1-C2-C3-O4 -132°; C2-C3-O4-C5 166°; C3-O4-C5-C6 2°; C5-C6-C7-C8 117°; C6-C7-C8-C9 -80° | 1.33 |
| 4 | C1-C2-C3-O4 -135°; C2-C3-O4-C5 166°; C3-O4-C5-C6 2°; C5-C6-C7-C8 123°; C6-C7-C8-C9 -172° | 1.43 |
| 5 | C1-C2-C3-O4 -9°; C2-C3-O4-C5 163°; C3-O4-C5-C6 161°; C5-C6-C7-C8 -115°; C6-C7-C8-C9 80° | 1.43 |